# Isomers, computed (isolated molecules, 298.15 K)

## C6H8O (±0.7 kJ/mol)

isomer                    relative enthalpy (kJ/mol)
C1=C[C@@H]([C@@H]2CO2)C1  0.0
C1=C[C@@H]([C@H]2CO2)C1   0.4

## C9H10O3 (±0.9 kJ/mol)

isomer                    relative enthalpy (kJ/mol)
CC#C/C(O)=C/C(=O)CC(C)=O  0.0
CC#C/C(O)=C\C(=O)CC(C)=O  30.9

## C14H15N7O2S (±1.4 kJ/mol)

isomer                                        relative enthalpy (kJ/mol)
c1nncc(OC[C@@H]2OCC[C@H]2NCc2nc3cnncc3s2)n1   0.0
c1nncc(OC[C@@H]2OCC[C@@H]2NCc2nc3cnncc3s2)n1  7.6

## C16H15N (±1.1 kJ/mol)

isomer                                  relative enthalpy (kJ/mol)
C(=C\[C@@H]1C[C@@H]1c1ccccc1)/c1ccncc1  0.0
C(=C\[C@@H]1C[C@H]1c1ccccc1)/c1ccncc1   1.4
C(=C/[C@@H]1C[C@H]1c1ccccc1)/c1ccncc1   2.0
C(=C/[C@@H]1C[C@@H]1c1ccccc1)/c1ccncc1  7.7

## C7H11O4PS (±2 kJ/mol)

isomer                  relative enthalpy (kJ/mol)
COP(=O)(OC)OCc1cccs1    0.0
COP(=O)(OC)c1ccc(SC)o1  117.5

## C11H13N (±0.9 kJ/mol)

isomer                 relative enthalpy (kJ/mol)
N/C(=C\c1ccccc1)C1CC1  0.0
N/C(=C/c1ccccc1)C1CC1  7.0

## C5H4N2OS (±1.7 kJ/mol)

isomer        relative enthalpy (kJ/mol)
COc1nscc1C#N  0.0
COc1csnc1C#N  40.2
C#CCOc1nncs1  223.3
C#CCSc1conn1  299.6

## C11H18BBr2FN2O5S2 (±1.4 kJ/mol)

isomer                                                                    relative enthalpy (kJ/mol)
C=C[C@@H]1[C@@H](O)[C@@H](NS(=O)(=O)[C@H]2CCC[C@H](F)S2)N(B(O)O)C1(Br)Br  0.0
C=C[C@@H]1[C@@H](O)[C@H](NS(=O)(=O)[C@@H]2CCC[C@H](F)S2)N(B(O)O)C1(Br)Br  6.2